**Reaction thermochemistry (calculated, isolated molecules, 298.15 K, from a machine-learned potential, ±3 kJ/mol)**

reaction,type,heat of reaction (kJ/mol),Gibbs energy of reaction (kJ/mol)
CNC(=O)CC=NCCO + O (water) ⇌ O=C(O)CC=NCCO + CN (methylamine),reverse of the condensation of the acid with methylamine,29,27
COC(=O)CC=NCCO + O (water) ⇌ O=C(O)CC=NCCO + CO (methanol),reverse of the esterification with methanol,20,15
C=CN=CCC(=O)O + O (water) ⇌ O=C(O)CC=NCCO,reverse of the loss of water,-26,19
O=CCN=CCC(=O)O + [H][H] (hydrogen) ⇌ O=C(O)CC=NCCO,reverse of the loss of hydrogen from the alcohol,-85,-45
O=C(O)CC=NC(Cl)c1ccccc1 + Cl (hydrogen chloride) ⇌ O=C(O)CC=NCc1ccccc1 + ClCl (chlorine),reverse of the chlorination of a saturated carbon,120,120
CC=NCc1ccccc1 + O=C=O (carbon dioxide) ⇌ O=C(O)CC=NCc1ccccc1,reverse of the loss of carbon dioxide,30,78
CNC(=O)CC=NCc1ccccc1 + O (water) ⇌ O=C(O)CC=NCc1ccccc1 + CN (methylamine),reverse of the condensation of the acid with methylamine,32,29
CC(=O)O (acetic acid) + CC=NCc1ccccc1 ⇌ O=C(O)CC=NCc1ccccc1 + C (methane),reverse of the exchange of groups with methane,-8,7
O=C(O)CCN=Cc1ccc(C(F)(F)F)c([N+](=O)[O-])c1 + O (water) ⇌ O=C(O)CCN=Cc1ccc(C(F)(F)F)cc1 + O[N+](=O)[O-] (nitric acid),reverse of the nitration of the aromatic ring with nitric acid,92,84
COC(=O)CCN=Cc1ccc(C(F)(F)F)cc1 + O (water) ⇌ O=C(O)CCN=Cc1ccc(C(F)(F)F)cc1 + CO (methanol),reverse of the esterification with methanol,21,15
CCC(=O)O (propionic acid) + CN=Cc1ccc(C(F)(F)F)cc1 ⇌ O=C(O)CCN=Cc1ccc(C(F)(F)F)cc1 + C (methane),reverse of the exchange of groups with methane,-19,-5
CCCN=Cc1ccc(C(F)(F)F)cc1 + O=CO (formic acid) ⇌ O=C(O)CCN=Cc1ccc(C(F)(F)F)cc1 + C (methane),reverse of the exchange of groups with methane,-44,-33
COC(=O)CCN=Cc1ccc([N+](=O)[O-])cc1 + O (water) ⇌ O=C(O)CCN=Cc1ccc([N+](=O)[O-])cc1 + CO (methanol),reverse of the esterification with methanol,21,15
Nc1ccc(C=NCCC(=O)O)cc1 + 2 O (water) ⇌ O=C(O)CCN=Cc1ccc([N+](=O)[O-])cc1 + 3 [H][H] (hydrogen),reverse of the reduction of the nitro group with hydrogen,462,448
CCN=Cc1ccc([N+](=O)[O-])cc1 + O=C=O (carbon dioxide) ⇌ O=C(O)CCN=Cc1ccc([N+](=O)[O-])cc1,reverse of the loss of carbon dioxide,25,73
O=C(O)CCN=Cc1ccc([N+](=O)[O-])cc1Cl + Cl (hydrogen chloride) ⇌ O=C(O)CCN=Cc1ccc([N+](=O)[O-])cc1 + ClCl (chlorine),reverse of the chlorination of the aromatic ring,106,103
O=C(O)CCN=Cc1ccnc(Cl)c1 + Cl (hydrogen chloride) ⇌ O=C(O)CCN=Cc1ccncc1 + ClCl (chlorine),reverse of the chlorination of the aromatic ring,129,125
O=C(O)CCN=Cc1ccncc1Cl + Cl (hydrogen chloride) ⇌ O=C(O)CCN=Cc1ccncc1 + ClCl (chlorine),reverse of the chlorination of the aromatic ring,115,112
CCC(=O)O (propionic acid) + CN=Cc1ccncc1 ⇌ O=C(O)CCN=Cc1ccncc1 + C (methane),reverse of the exchange of groups with methane,-19,-6
O=C(O)CCN=Cc1ccncc1[N+](=O)[O-] + O (water) ⇌ O=C(O)CCN=Cc1ccncc1 + O[N+](=O)[O-] (nitric acid),reverse of the nitration of the aromatic ring with nitric acid,100,91
O=CC=NC(Cl)c1ccc([N+](=O)[O-])cc1 + Cl (hydrogen chloride) ⇌ O=CC=NCc1ccc([N+](=O)[O-])cc1 + ClCl (chlorine),reverse of the chlorination of a saturated carbon,117,114
Nc1ccc(CN=CC=O)cc1 + 2 O (water) ⇌ O=CC=NCc1ccc([N+](=O)[O-])cc1 + 3 [H][H] (hydrogen),reverse of the reduction of the nitro group with hydrogen,459,446
O=CC=NCc1ccc([N+](=O)[O-])cc1Cl + Cl (hydrogen chloride) ⇌ O=CC=NCc1ccc([N+](=O)[O-])cc1 + ClCl (chlorine),reverse of the chlorination of the aromatic ring,120,117
COC(O)C=NCc1ccc([N+](=O)[O-])cc1 ⇌ O=CC=NCc1ccc([N+](=O)[O-])cc1 + CO (methanol),reverse of the addition of methanol to the carbonyl group,55,0
O=[N+]([O-])C=NC(Cl)C(F)(F)F + Cl (hydrogen chloride) ⇌ O=[N+]([O-])C=NCC(F)(F)F + ClCl (chlorine),reverse of the chlorination of a saturated carbon,93,89
CC(F)(F)F + CN=C[N+](=O)[O-] ⇌ O=[N+]([O-])C=NCC(F)(F)F + C (methane),reverse of the exchange of groups with methane,9,17
NC=NCC(F)(F)F + 2 O (water) ⇌ O=[N+]([O-])C=NCC(F)(F)F + 3 [H][H] (hydrogen),reverse of the reduction of the nitro group with hydrogen,517,504
O=[N+]([O-])CNCC(F)(F)F ⇌ O=[N+]([O-])C=NCC(F)(F)F + [H][H] (hydrogen),reverse of the hydrogenation of the C=N bond,132,96
O=[N+]([O-])C=NCc1ccncc1[N+](=O)[O-] + O (water) ⇌ O=[N+]([O-])C=NCc1ccncc1 + O[N+](=O)[O-] (nitric acid),reverse of the nitration of the aromatic ring with nitric acid,112,104
O=[N+]([O-])C=NCc1ccncc1Cl + Cl (hydrogen chloride) ⇌ O=[N+]([O-])C=NCc1ccncc1 + ClCl (chlorine),reverse of the chlorination of the aromatic ring,119,115
O=[N+]([O-])C=NC(Cl)c1ccncc1 + Cl (hydrogen chloride) ⇌ O=[N+]([O-])C=NCc1ccncc1 + ClCl (chlorine),reverse of the chlorination of a saturated carbon,111,109
O=[N+]([O-])C=NCc1ccnc(Cl)c1 + Cl (hydrogen chloride) ⇌ O=[N+]([O-])C=NCc1ccncc1 + ClCl (chlorine),reverse of the chlorination of the aromatic ring,128,125